Calculated forces (±0.2 kcal/mol/Å), one bond to hydrogen stretched or pressed. Atoms in the order of the SMILES, hydrogens last

molecule	bond	relaxed length (Å)	length (Å)	force on H, away from its neighbour (kcal/mol/Å)	energy above the relaxed shape (kcal/mol)
N[C@H]1CO1	N1–H6	1.010	1.112	-75.4	4.2
CC(=O)CSC[SiH3]	C6–H14	1.092	0.960	146.1	8.4
CN	N2–H7	1.011	1.112	-74.3	4.2
O=C(O)/C=C(\O)CO	C7–H12	1.089	1.416	-102.9	22.8
CC(C)CCCN	C6–H20	1.092	1.310	-88.3	11.9
NC[C@H]1CC[C@H](CN)C1=O	C4–H17	1.088	1.304	-90.6	12.0
CC#CCC(O)(O)[Si](C)(C)C	C1–H14	1.089	1.305	-91.3	12.2
FC/C=C/C=C/C=C/Oc1ccccc1	C13–H26	1.080	1.296	-96.9	12.8